Reaction enthalpies from bond strengths, calculated (isolated molecules, 298.15 K, bond dissociation enthalpies in kJ/mol, machine-learned potential, ±2 kJ/mol)

NC(=O)CC(Cl)C(=O)O + hydrogen ([H][H]) -> acetamide (CC(N)=O) + O=C(O)CCl
Broken: C-C in NC(=O)CC(Cl)C(=O)O 334.2, H-H in hydrogen ([H][H]) 435.4
Formed: C-H in acetamide (CC(N)=O) 412.2, C-H in O=C(O)CCl 382.6
ΔH = 769.6 - 794.8 = -25.2 kJ/mol